Reaction thermochemistry (computed, gas phase, 298.15 K, ±3 kJ/mol)

reaction: type, ΔH (kJ/mol), ΔG (kJ/mol), log10 K
- O=c1ccn(S)cc1[N+](=O)[O-] + water (O) -> O=c1ccn(S)cc1 + nitric acid (O[N+](=O)[O-]): reverse of the nitration of the aromatic ring with nitric acid, 95.8, 90.6, -15.9
- O=c1ccn(S)c(Cl)c1 + hydrogen chloride (Cl) -> O=c1ccn(S)cc1 + chlorine (ClCl): reverse of the chlorination of the aromatic ring, 104.8, 103.1, -18.1
- O=c1ccn(S)c([N+](=O)[O-])c1 + water (O) -> O=c1ccn(S)cc1 + nitric acid (O[N+](=O)[O-]): reverse of the nitration of the aromatic ring with nitric acid, 84.1, 78.1, -13.7
- O=c1ccn(S)cc1Cl + hydrogen chloride (Cl) -> O=c1ccn(S)cc1 + chlorine (ClCl): reverse of the chlorination of the aromatic ring, 111.8, 109.7, -19.2
- O=C(O)c1ncccn1 + Oc1cnc2ccccc2n1 -> O=C(Oc1cnc2ccccc2n1)c1ncccn1 + water (O): reverse of the hydrolysis of the C(=O)-O bond, 38.9, 45.8, -8.0
- O=C(Oc1nc2ccccc2nc1Cl)c1ncccn1 + hydrogen chloride (Cl) -> O=C(Oc1cnc2ccccc2n1)c1ncccn1 + chlorine (ClCl): reverse of the chlorination of the aromatic ring, 121.4, 118.9, -20.8
- O=C(Oc1cnc2ccc(Cl)cc2n1)c1ncccn1 + hydrogen chloride (Cl) -> O=C(Oc1cnc2ccccc2n1)c1ncccn1 + chlorine (ClCl): reverse of the chlorination of the aromatic ring, 120.9, 118.2, -20.7